**Vibrations (computed, isolated molecules, harmonic)**

O=S(=O)(Nc1nc[nH]n1)c1ccoc1, C6H6N4O3S

Harmonic vibrations (cm^-1): 27, 36, 54, 112, 142, 163, 283, 301, 331, 350, 378, 428, 444, 515, 562, 614, 618, 654, 666, 749, 758, 813, 841, 871, 873, 887, 906, 972, 994, 1029, 1035, 1103, 1105, 1178, 1191, 1200, 1254, 1262, 1277, 1312, 1406, 1414, 1438, 1493, 1539, 1544, 1594, 1605, 3275, 3276, 3298, 3304, 3613, 3686
Zero-point energy: 3.768 eV
Entropy at 298.15 K (vibrations below 60 cm^-1 counted as 60): 455.0 J/(mol K)
Rotational constants (GHz): 1.049, 0.484, 0.393

C[C@@]1(C(F)(F)F)CC[C@@]1(C[C@@H]1CCCC[C@@H]1C(=O)O)C(=O)O, C15H21F3O4

Harmonic vibrations (cm^-1): 28, 47, 51, 66, 72, 74, 77, 125, 130, 144, 172, 195, 225, 233, 247, 270, 274, 311, 320, 326, 336, 349, 362, 383, 418, 441, 476, 480, 493, 531, 545, 572, 585, 600, 621, 630, 647, 687, 734, 746, 766, 802, 803, 827, 847, 874, 896, 920, 930, 941, 949, 951, 977, 984, 1017, 1026, 1043, 1066, 1084, 1100, 1110, 1135, 1140, 1155, 1171, 1182, 1188, 1195, 1198, 1221, 1232, 1245, 1260, 1267, 1274, 1280, 1290, 1308, 1315, 1324, 1336, 1364, 1365, 1374, 1386, 1396, 1397, 1406, 1419, 1421, 1428, 1481, 1490, 1494, 1499, 1502, 1508, 1512, 1514, 1519, 1805, 1813, 3018, 3020, 3022, 3030, 3052, 3052, 3056, 3063, 3078, 3080, 3083, 3093, 3098, 3098, 3113, 3131, 3137, 3142, 3164, 3765, 3772
Zero-point energy: 9.659 eV
Entropy at 298.15 K (vibrations below 60 cm^-1 counted as 60): 626.3 J/(mol K)
Rotational constants (GHz): 0.392, 0.225, 0.205

C[C@@]1(C(F)(F)F)CC[C@@]1(C[C@H]1CCCC[C@@H]1C(=O)O)C(=O)O, C15H21F3O4

Harmonic vibrations (cm^-1): 15, 45, 47, 65, 84, 87, 102, 118, 123, 144, 170, 185, 208, 238, 245, 262, 271, 308, 320, 324, 331, 349, 368, 373, 423, 438, 461, 479, 518, 536, 562, 578, 579, 600, 618, 636, 641, 676, 732, 754, 763, 787, 800, 824, 858, 870, 878, 897, 916, 934, 940, 977, 982, 990, 1011, 1028, 1070, 1082, 1096, 1104, 1123, 1135, 1150, 1159, 1172, 1182, 1188, 1193, 1213, 1221, 1237, 1244, 1247, 1270, 1277, 1288, 1298, 1313, 1323, 1332, 1355, 1363, 1370, 1374, 1377, 1384, 1392, 1396, 1407, 1423, 1434, 1477, 1488, 1490, 1492, 1497, 1499, 1506, 1509, 1518, 1795, 1813, 3016, 3021, 3026, 3031, 3033, 3053, 3053, 3070, 3080, 3081, 3084, 3085, 3088, 3089, 3132, 3134, 3138, 3141, 3155, 3764, 3769
Zero-point energy: 9.657 eV
Entropy at 298.15 K (vibrations below 60 cm^-1 counted as 60): 624.4 J/(mol K)
Rotational constants (GHz): 0.410, 0.225, 0.170

C=CC/C=N/C(=O)CS, C6H9NOS

Harmonic vibrations (cm^-1): 23, 53, 65, 84, 112, 173, 222, 260, 321, 365, 432, 473, 586, 660, 692, 749, 807, 869, 914, 947, 965, 986, 1006, 1022, 1090, 1157, 1176, 1256, 1268, 1275, 1302, 1326, 1399, 1455, 1457, 1476, 1687, 1709, 1766, 2710, 3044, 3061, 3087, 3108, 3146, 3160, 3164, 3242
Zero-point energy: 3.801 eV
Entropy at 298.15 K (vibrations below 60 cm^-1 counted as 60): 435.8 J/(mol K)
Rotational constants (GHz): 2.831, 0.576, 0.508

CS[C@@H]1CC[C@@H](c2ccccc2)C1, C12H16S

Harmonic vibrations (cm^-1): 8, 41, 76, 95, 143, 178, 187, 230, 249, 304, 348, 402, 412, 482, 536, 564, 622, 632, 712, 737, 756, 778, 807, 858, 872, 923, 934, 943, 952, 965, 974, 987, 996, 1004, 1016, 1019, 1051, 1092, 1100, 1115, 1160, 1168, 1175, 1199, 1233, 1245, 1279, 1293, 1303, 1326, 1337, 1340, 1348, 1352, 1358, 1393, 1476, 1487, 1492, 1494, 1495, 1509, 1533, 1632, 1653, 3023, 3038, 3042, 3043, 3046, 3057, 3102, 3107, 3112, 3128, 3145, 3162, 3170, 3185, 3194, 3207
Zero-point energy: 6.828 eV
Entropy at 298.15 K (vibrations below 60 cm^-1 counted as 60): 466.9 J/(mol K)
Rotational constants (GHz): 2.156, 0.292, 0.287